Conformers, computed (gas phase, atoms numbered as in the SMILES, hydrogens last, ±0.1 kcal/mol)

CN[C@H]([C@](C)(C#N)c1cccc(CN)c1CO)S(N)(=O)=O:

conformer	shape	ΔE (kcal/mol)
1	C1-N2-C3-C4 -163°; N2-C3-C4-C5 56°; C3-C4-C8-C9 131°; C11-C12-C13-N14 -110°; C12-C13-N14-H35 177°; hydrogen bond O17-H···N14 1.85 Å; hydrogen bond N19-H···O17 2.02 Å	0.00
2	C1-N2-C3-C4 -149°; N2-C3-C4-C5 151°; C3-C4-C8-C9 -104°; C11-C12-C13-N14 -107°; C12-C13-N14-H35 177°; hydrogen bond N2-H···O17 2.01 Å	4.54
3	C1-N2-C3-C4 -150°; N2-C3-C4-C5 157°; C3-C4-C8-C9 -102°; C11-C12-C13-N14 85°; C12-C13-N14-H35 58°; hydrogen bond N2-H···O17 2.21 Å; hydrogen bond N14-H···O17 2.25 Å	4.84
4	C1-N2-C3-C4 -82°; N2-C3-C4-C5 -117°; C3-C4-C8-C9 111°; C11-C12-C13-N14 -101°; C12-C13-N14-H35 179°; hydrogen bond N2-H···O17 1.93 Å; hydrogen bond O17-H···N14 1.84 Å	5.36
5	C1-N2-C3-C4 -145°; N2-C3-C4-C5 60°; C3-C4-C8-C9 124°; C11-C12-C13-N14 91°; C12-C13-N14-H35 60°; hydrogen bond O17-H···O21 1.91 Å	6.88

CN[C@H]([C@@](C)(C#N)c1cccc(CN)c1CO)S(N)(=O)=O:

conformer	shape	ΔE (kcal/mol)
1	C1-N2-C3-C4 -116°; N2-C3-C4-C5 -48°; C3-C4-C8-C9 117°; C11-C12-C13-N14 -11°; C12-C13-N14-H35 172°; hydrogen bond O17-H···O21 2.00 Å	0.00
2	C1-N2-C3-C4 91°; N2-C3-C4-C5 -157°; C3-C4-C8-C9 -121°; C11-C12-C13-N14 107°; C12-C13-N14-H35 -63°; hydrogen bond O17-H···N14 1.90 Å	0.03
3	C1-N2-C3-C4 -148°; N2-C3-C4-C5 42°; C3-C4-C8-C9 -117°; C11-C12-C13-N14 -102°; C12-C13-N14-H35 63°; hydrogen bond N2-H···O17 2.10 Å; hydrogen bond O17-H···O21 1.89 Å	0.08
4	C1-N2-C3-C4 -156°; N2-C3-C4-C5 169°; C3-C4-C8-C9 28°; C11-C12-C13-N14 -99°; C12-C13-N14-H35 -61°; hydrogen bond N14-H···O17 2.19 Å; hydrogen bond O17-H···N7 2.20 Å	0.60
5	C1-N2-C3-C4 -144°; N2-C3-C4-C5 -49°; C3-C4-C8-C9 -72°; C11-C12-C13-N14 -93°; C12-C13-N14-H35 55°; hydrogen bond O17-H···O20 1.93 Å; hydrogen bond N19-H···O17 2.15 Å	2.21

CN[C@H]([C@](C)(c1cn[nH]n1)[C@H](N)C(C)C)S(C)(=O)=O:

conformer	shape	ΔE (kcal/mol)
1	C1-N2-C3-C4 -117°; N2-C3-C4-C5 60°; C3-C4-C6-C7 -88°; C3-C4-C11-N12 -39°; C4-C11-N12-H31 -50°	0.00
2	C1-N2-C3-C4 -144°; N2-C3-C4-C5 61°; C3-C4-C6-C7 76°; C3-C4-C11-N12 -49°; C4-C11-N12-H31 72°; hydrogen bond N12-H···O18 2.10 Å	0.46
3	C1-N2-C3-C4 -160°; N2-C3-C4-C5 26°; C3-C4-C6-C7 -133°; C3-C4-C11-N12 43°; C4-C11-N12-H31 52°; hydrogen bond N12-H···O18 2.05 Å	1.01
4	C1-N2-C3-C4 -162°; N2-C3-C4-C5 -65°; C3-C4-C6-C7 148°; C3-C4-C11-N12 -167°; C4-C11-N12-H31 62°	2.20
5	C1-N2-C3-C4 59°; N2-C3-C4-C5 40°; C3-C4-C6-C7 -78°; C3-C4-C11-N12 -49°; C4-C11-N12-H31 -95°	3.58

CN[C@H]([C@](C)(c1cn[nH]n1)[C@@H](N)C(C)C)S(C)(=O)=O:

conformer	shape	ΔE (kcal/mol)
1	C1-N2-C3-C4 -162°; N2-C3-C4-C5 -67°; C3-C4-C6-C7 142°; C3-C4-C11-N12 43°; C4-C11-N12-H31 -68°	0.00
2	C1-N2-C3-C4 -100°; N2-C3-C4-C5 162°; C3-C4-C6-C7 -81°; C3-C4-C11-N12 56°; C4-C11-N12-H31 143°; hydrogen bond N2-H···N12 2.24 Å; hydrogen bond N12-H···O18 2.19 Å	0.74
3	C1-N2-C3-C4 -107°; N2-C3-C4-C5 -179°; C3-C4-C6-C7 92°; C3-C4-C11-N12 61°; C4-C11-N12-H31 76°; hydrogen bond N2-H···N12 1.97 Å; hydrogen bond N12-H···N10 2.26 Å	1.20
4	C1-N2-C3-C4 -158°; N2-C3-C4-C5 -65°; C3-C4-C6-C7 141°; C3-C4-C11-N12 150°; C4-C11-N12-H31 -59°	4.76
5	C1-N2-C3-C4 -156°; N2-C3-C4-C5 52°; C3-C4-C6-C7 82°; C3-C4-C11-N12 -167°; C4-C11-N12-H31 -167°	6.00